Computed bonds broken and formed (gas phase, 298.15 K, bond dissociation enthalpies in kcal/mol, ±0.5 kcal/mol):

OCCc1cncs1 + water (O) → hydrogen peroxide (OO) + CCc1cncs1; broken O-C in OCCc1cncs1 95.3, O-H in water (O) 118.6; formed O-O in hydrogen peroxide (OO) 50.1, C-H in CCc1cncs1 101.8; ΔH 213.9 - 151.9 = 62.0 kcal/mol